## Bond lengths and angles, computed (gas phase, atoms numbered as in the SMILES, hydrogens last)

### C[Si](C)(C)n1cc(O)nn1

bond,length (Å)
C1-Si2,1.857
Si2-C3,1.851
Si2-C4,1.851
Si2-N5,1.788
N5:C6,1.364
C6:C7,1.370
C7-O8,1.347
C7:N9,1.348
N9:N10,1.309
N10:N5,1.346

angle,value (degrees)
C1-Si2-C3,112.6
C1-Si2-C4,112.6
C1-Si2-N5,105.1
C3-Si2-C4,112.3
C3-Si2-N5,106.8
C4-Si2-N5,106.8
Si2-N5-C6,132.3
Si2-N5-N10,117.8
C6-N5-N10,109.9
N5-C6-C7,104.0
C6-C7-O8,128.1
C6-C7-N9,109.6
O8-C7-N9,122.2
C7-N9-N10,108.2

### CO[C@@H]1C[C@@H](N(C)C)C(=O)O1

bond,length (Å)
C1-O2,1.421
O2-C3,1.386
C3-C4,1.514
C4-C5,1.523
C5-N6,1.451
N6-C7,1.456
N6-C8,1.460
C5-C9,1.531
C9=O10,1.194
C9-O11,1.363
O11-C3,1.432

angle,value (degrees)
C1-O2-C3,112.9
O2-C3-C4,108.8
O2-C3-O11,110.9
C4-C3-O11,105.0
C3-C4-C5,102.3
C4-C5-N6,114.1
C4-C5-C9,101.6
N6-C5-C9,113.1
C5-N6-C7,110.1
C5-N6-C8,111.3
C7-N6-C8,108.7
C5-C9-O10,129.5
C5-C9-O11,109.2
O10-C9-O11,121.3